Reaction enthalpies from bond strengths (calculated, gas phase, 298.15 K, bond dissociation enthalpies in kcal/mol, ±0.6 kcal/mol)

COC(=O)C1CCC(=O)C(S(C)(=O)=O)C1 + chloromethane (CCl) → methane (C) + COC(=O)C1CCC(=O)C(S(C)(=O)=O)C1Cl
Broken: H-C in COC(=O)C1CCC(=O)C(S(C)(=O)=O)C1 98.2, C-Cl in chloromethane (CCl) 83.6
Formed: H-C in methane (C) 104.7, C-Cl in COC(=O)C1CCC(=O)C(S(C)(=O)=O)C1Cl 81.5
ΔH = 181.8 - 186.2 = -4.4 kcal/mol